# Conformers (computed, gas phase, atoms numbered as in the SMILES, hydrogens last, from a machine-learned potential, ±0.1 kcal/mol)

## c1ccc(CN[C@@H]2NCC[C@@H](Cc3ccccn3)O2)cc1

conformer,shape,ΔE (kcal/mol)
1,C3-C4-C5-N6 -58°; C4-C5-N6-C7 -85°; C5-N6-C7-N8 -168°; C10-C11-C12-C13 60°; C11-C12-C13-C14 83°; N6 on C7 axial; C12 on C11 equatorial,0.00
2,C3-C4-C5-N6 127°; C4-C5-N6-C7 -176°; C5-N6-C7-N8 -67°; C10-C11-C12-C13 -175°; C11-C12-C13-C14 -101°; N6 on C7 axial; C12 on C11 equatorial,1.01
3,C3-C4-C5-N6 -124°; C4-C5-N6-C7 97°; C5-N6-C7-N8 -58°; C10-C11-C12-C13 -66°; C11-C12-C13-C14 -83°; N6 on C7 axial; C12 on C11 equatorial,2.32
4,C3-C4-C5-N6 56°; C4-C5-N6-C7 98°; C5-N6-C7-N8 -58°; C10-C11-C12-C13 -64°; C11-C12-C13-C14 -80°; N6 on C7 axial; C12 on C11 equatorial,2.32
5,C3-C4-C5-N6 -31°; C4-C5-N6-C7 179°; C5-N6-C7-N8 -173°; C10-C11-C12-C13 -176°; C11-C12-C13-C14 -127°,3.51

## c1ccc(CN[C@@H]2NCC[C@H](Cc3ccccn3)O2)cc1

conformer,shape,ΔE (kcal/mol)
1,C3-C4-C5-N6 67°; C4-C5-N6-C7 60°; C5-N6-C7-N8 175°; C10-C11-C12-C13 177°; C11-C12-C13-C14 101°; N6 on C7 equatorial; C12 on C11 equatorial,0.00
2,C3-C4-C5-N6 129°; C4-C5-N6-C7 -177°; C5-N6-C7-N8 -180°; C10-C11-C12-C13 177°; C11-C12-C13-C14 100°; N6 on C7 equatorial; C12 on C11 equatorial,1.99
3,C3-C4-C5-N6 11°; C4-C5-N6-C7 95°; C5-N6-C7-N8 70°; C10-C11-C12-C13 -56°; C11-C12-C13-C14 -83°; N6 on C7 equatorial; C12 on C11 equatorial,4.38
4,C3-C4-C5-N6 133°; C4-C5-N6-C7 176°; C5-N6-C7-N8 -177°; C10-C11-C12-C13 65°; C11-C12-C13-C14 79°; N6 on C7 equatorial; C12 on C11 equatorial,4.82
5,C3-C4-C5-N6 139°; C4-C5-N6-C7 177°; C5-N6-C7-N8 -179°; C10-C11-C12-C13 -64°; C11-C12-C13-C14 85°; N6 on C7 equatorial; C12 on C11 equatorial,5.38

## C[S@@](=O)CO/C=C/C=O

conformer,shape,ΔE (kcal/mol)
1,C1-S2-C4-O5 -51°; S2-C4-O5-C6 -75°; C4-O5-C6-C7 178°; C6-C7-C8-O9 -180°,0.00
2,C1-S2-C4-O5 64°; S2-C4-O5-C6 81°; C4-O5-C6-C7 -4°; C6-C7-C8-O9 -179°,0.79
3,C1-S2-C4-O5 65°; S2-C4-O5-C6 178°; C4-O5-C6-C7 1°; C6-C7-C8-O9 -179°,0.98
4,C1-S2-C4-O5 177°; S2-C4-O5-C6 76°; C4-O5-C6-C7 -180°; C6-C7-C8-O9 180°,1.10
5,C1-S2-C4-O5 175°; S2-C4-O5-C6 179°; C4-O5-C6-C7 1°; C6-C7-C8-O9 -179°,1.76

## C[S@@](=O)CO/C=C\C=O

conformer,shape,ΔE (kcal/mol)
1,C1-S2-C4-O5 -51°; S2-C4-O5-C6 -75°; C4-O5-C6-C7 175°; C6-C7-C8-O9 180°,0.00
2,C1-S2-C4-O5 176°; S2-C4-O5-C6 77°; C4-O5-C6-C7 -178°; C6-C7-C8-O9 -179°,1.12
3,C1-S2-C4-O5 60°; S2-C4-O5-C6 84°; C4-O5-C6-C7 -157°; C6-C7-C8-O9 8°,2.57
4,C1-S2-C4-O5 65°; S2-C4-O5-C6 171°; C4-O5-C6-C7 178°; C6-C7-C8-O9 -179°,2.93
5,C1-S2-C4-O5 178°; S2-C4-O5-C6 -77°; C4-O5-C6-C7 167°; C6-C7-C8-O9 178°,2.96

## C=C(C)/C=C/[C@@H]1C[C@H]1C=O

conformer,shape,ΔE (kcal/mol)
1,C1-C2-C4-C5 180°; C4-C5-C6-C7 -20°; C7-C8-C9-O10 31°,0.00
2,C1-C2-C4-C5 -179°; C4-C5-C6-C7 143°; C7-C8-C9-O10 31°,1.85
3,C1-C2-C4-C5 37°; C4-C5-C6-C7 -23°; C7-C8-C9-O10 30°,3.16
4,C1-C2-C4-C5 38°; C4-C5-C6-C7 29°; C7-C8-C9-O10 29°,3.75
5,C1-C2-C4-C5 -36°; C4-C5-C6-C7 140°; C7-C8-C9-O10 31°,4.88

## C=C(C)/C=C\[C@@H]1C[C@@H]1C=O

conformer,shape,ΔE (kcal/mol)
1,C1-C2-C4-C5 45°; C4-C5-C6-C7 -138°; C7-C8-C9-O10 -16°,0.00
2,C1-C2-C4-C5 180°; C4-C5-C6-C7 -152°; C7-C8-C9-O10 -16°,0.12
3,C1-C2-C4-C5 -41°; C4-C5-C6-C7 -171°; C7-C8-C9-O10 151°,0.31
4,C1-C2-C4-C5 43°; C4-C5-C6-C7 127°; C7-C8-C9-O10 145°,1.39